# Computed deprotonation enthalpies (gas phase, 298.15 K, from a machine-learned potential, ±2 kJ/mol)

## N#CNC(=O)C1CCCC1O

ion formed: atom, deprotonation enthalpy (kJ/mol)
- N#C[N-]C(=O)C1CCCC1O: N, 1340
- N#CNC(=O)[C-]1CCCC1O: C, 1454

## CS(=O)(=O)c1csc(C=O)n1

- [CH2-]S(=O)(=O)c1csc(C=O)n1: C, 1486

## COc1ccc(C=C(C)O)cc1

- COc1ccc(C=C(C)[O-])cc1: O, 1443

## CC(C)CNc1cccc(Br)c1

- CC(C)C[N-]c1cccc(Br)c1: N, 1485

## NCc1cc(S)cc(C(=O)O)c1

- NCc1cc([S-])cc(C(=O)O)c1: S, 1390
- NCc1cc(S)cc(C(=O)[O-])c1: O, 1404
- [NH-]Cc1cc(S)cc(C(=O)O)c1: N, 1600